## Conformers, computed (gas phase, atoms numbered as in the SMILES, hydrogens last, ±0.1 kcal/mol)

### CC(=O)C/C(=N\O)[S@@](C)=O

conformer: shape, ΔE (kcal/mol)
1: C1-C2-C4-C5 -147°; C2-C4-C5-N6 -116°; C5-N6-O7-H16 179°; C4-C5-S8-C9 -114°, 0.00
2: C1-C2-C4-C5 36°; C2-C4-C5-N6 65°; C5-N6-O7-H16 -179°; C4-C5-S8-C9 -78°, 1.03
3: C1-C2-C4-C5 154°; C2-C4-C5-N6 115°; C5-N6-O7-H16 -178°; C4-C5-S8-C9 -121°, 1.69
4: C1-C2-C4-C5 -179°; C2-C4-C5-N6 97°; C5-N6-O7-H16 -179°; C4-C5-S8-C9 -130°, 1.94
5: C1-C2-C4-C5 -33°; C2-C4-C5-N6 -70°; C5-N6-O7-H16 180°; C4-C5-S8-C9 -151°, 1.98

### CC(=O)C/C(=N\O)[Si](C)(C)C

1: C1-C2-C4-C5 85°; C2-C4-C5-N6 -100°; C5-N6-O7-H17 -176°; C4-C5-Si8-C9 34°, 0.00
2: C1-C2-C4-C5 165°; C2-C4-C5-N6 -104°; C5-N6-O7-H17 -180°; C4-C5-Si8-C9 127°, 0.78
3: C1-C2-C4-C5 32°; C2-C4-C5-N6 62°; C5-N6-O7-H17 179°; C4-C5-Si8-C9 59°, 0.94

### CC(=O)C/C(=N/O)c1ccc(Cl)cc1

1: C1-C2-C4-C5 -48°; C2-C4-C5-N6 124°; C5-N6-O7-H20 -176°; C4-C5-C8-C9 149°, 0.00
2: C1-C2-C4-C5 168°; C2-C4-C5-N6 111°; C5-N6-O7-H20 -179°; C4-C5-C8-C9 123°, 0.63
3: C1-C2-C4-C5 171°; C2-C4-C5-N6 110°; C5-N6-O7-H20 -178°; C4-C5-C8-C9 124°, 0.63

### CC(=O)C/C(=N\O)c1ccc(Cl)cc1

1: C1-C2-C4-C5 -62°; C2-C4-C5-N6 96°; C5-N6-O7-H20 177°; C4-C5-C8-C9 14°, 0.00
2: C1-C2-C4-C5 -68°; C2-C4-C5-N6 96°; C5-N6-O7-H20 177°; C4-C5-C8-C9 15°, 0.01
3: C1-C2-C4-C5 52°; C2-C4-C5-N6 -99°; C5-N6-O7-H20 -178°; C4-C5-C8-C9 170°, 0.06
4: C1-C2-C4-C5 131°; C2-C4-C5-N6 -76°; C5-N6-O7-H20 179°; C4-C5-C8-C9 149°, 0.95

### CC(=O)C/C(=N\O)c1ccc(N)cc1

1: C1-C2-C4-C5 49°; C2-C4-C5-N6 -100°; C5-N6-O7-H20 -177°; C4-C5-C8-C9 -10°; C10-C11-N12-H23 157°, 0.00
2: C1-C2-C4-C5 -61°; C2-C4-C5-N6 96°; C5-N6-O7-H20 177°; C4-C5-C8-C9 16°; C10-C11-N12-H23 -157°, 0.04
3: C1-C2-C4-C5 136°; C2-C4-C5-N6 -74°; C5-N6-O7-H20 178°; C4-C5-C8-C9 -31°; C10-C11-N12-H23 -26°, 1.25
4: C1-C2-C4-C5 30°; C2-C4-C5-N6 66°; C5-N6-O7-H20 178°; C4-C5-C8-C9 154°; C10-C11-N12-H23 27°, 1.58

### CC(=O)C/C(=N/O)c1ccc([N+](=O)[O-])cc1

1: C1-C2-C4-C5 -171°; C2-C4-C5-N6 -111°; C5-N6-O7-H22 179°; C4-C5-C8-C9 58°; C10-C11-N12-O13 179°, 0.00
2: C1-C2-C4-C5 83°; C2-C4-C5-N6 -85°; C5-N6-O7-H22 -178°; C4-C5-C8-C9 143°; C10-C11-N12-O13 180°, 0.10
3: C1-C2-C4-C5 -52°; C2-C4-C5-N6 127°; C5-N6-O7-H22 -176°; C4-C5-C8-C9 147°; C10-C11-N12-O13 1°, 0.17